**Bonds broken and formed (computed, isolated molecules, 298.15 K, bond dissociation enthalpies in kJ/mol, ±2 kJ/mol)**

Nc1ccnc(C2CC2)n1 + chloromethane (CCl) → methane (C) + Nc1ccnc(C2CC2Cl)n1: ΔH -16.6 kJ/mol
  broken: H-C in Nc1ccnc(C2CC2)n1 455.9, C-Cl in chloromethane (CCl) 349.7
  formed: H-C in methane (C) 438.0, C-Cl in Nc1ccnc(C2CC2Cl)n1 384.2

OB(O)C=CCS + hydrogen sulfide (S) → OB(O)C=CS + methanethiol (CS): ΔH 12.8 kJ/mol
  broken: C-C in OB(O)C=CCS 388.6, S-H in hydrogen sulfide (S) 380.5
  formed: C-S in OB(O)C=CS 359.6, C-H in methanethiol (CS) 396.7